Calculated effects of one substituent (isolated molecules, 298.15 K, from a machine-learned potential, ±0.5 kcal/mol):

**Bond dissociation enthalpy**

substituent,molecule,product,bond dissociation enthalpy (kcal/mol)
methylsulfonyl,CS(=O)(=O)CC(O)CC(N)=O,CS(=O)(=O)C[CH]CC(N)=O + [OH],95.8
bromo,NC(=O)CC(O)CBr,NC(=O)C[CH]CBr + [OH],95.9
dimethylamino,CN(C)CC(O)CC(N)=O,CN(C)C[CH]CC(N)=O + [OH],96.7
tert-butyl,CC(C)(C)CC(O)CC(N)=O,CC(C)(C)C[CH]CC(N)=O + [OH],96.7
chloro,NC(=O)CC(O)CCl,NC(=O)C[CH]CCl + [OH],97.1
formyl,NC(=O)CC(O)CC=O,NC(=O)C[CH]CC=O + [OH],97.3
methylthio,CSCC(O)CC(N)=O,CSC[CH]CC(N)=O + [OH],97.4
methoxy,COCC(O)CC(N)=O,COC[CH]CC(N)=O + [OH],97.5
hydroxymethyl,NC(=O)CC(O)CCO,NC(=O)C[CH]CCO + [OH],97.7
amino,NCC(O)CC(N)=O,NC[CH]CC(N)=O + [OH],97.7
acetyl,CC(=O)CC(O)CC(N)=O,CC(=O)C[CH]CC(N)=O + [OH],97.7
benzyl,NC(=O)CC(O)CCc1ccccc1,NC(=O)C[CH]CCc1ccccc1 + [OH],98.0
methoxycarbonyl,COC(=O)CC(O)CC(N)=O,COC(=O)C[CH]CC(N)=O + [OH],98.2
phenyl,NC(=O)CC(O)Cc1ccccc1,NC(=O)C[CH]Cc1ccccc1 + [OH],98.2
acetamido,CC(=O)NCC(O)CC(N)=O,CC(=O)NC[CH]CC(N)=O + [OH],98.2
hydroxy,NC(=O)CC(O)CO,NC(=O)C[CH]CO + [OH],98.2
aminomethyl,NCCC(O)CC(N)=O,NCC[CH]CC(N)=O + [OH],98.3
trifluoromethyl,NC(=O)CC(O)CC(F)(F)F,NC(=O)C[CH]CC(F)(F)F + [OH],98.3
cyclopropyl,NC(=O)CC(O)CC1CC1,NC(=O)C[CH]CC1CC1 + [OH],98.8
ethynyl,C#CCC(O)CC(N)=O,C#CC[CH]CC(N)=O + [OH],99.7

substituent,molecule,product,bond dissociation enthalpy (kcal/mol)
H,COCOC(=O)CN,COCOC(=O)C[NH] + [H],100.2
acetamido,COCOC(=O)C(N)NC(C)=O,COCOC(=O)C([NH])NC(C)=O + [H],100.3
mercapto,COCOC(=O)C(N)S,COCOC(=O)C([NH])S + [H],100.7
benzyl,COCOC(=O)C(N)Cc1ccccc1,COCOC(=O)C([NH])Cc1ccccc1 + [H],100.8
isopropyl,COCOC(=O)C(N)C(C)C,COCOC(=O)C([NH])C(C)C + [H],100.8
tert-butyl,COCOC(=O)C(N)C(C)(C)C,COCOC(=O)C([NH])C(C)(C)C + [H],101.0
phenyl,COCOC(=O)C(N)c1ccccc1,COCOC(=O)C([NH])c1ccccc1 + [H],101.4
amino,COCOC(=O)C(N)N,COCOC(=O)C([NH])N + [H],101.5
carbamoyl,COCOC(=O)C(N)C(N)=O,COCOC(=O)C([NH])C(N)=O + [H],101.9
methyl,COCOC(=O)C(C)N,COCOC(=O)C(C)[NH] + [H],101.9
cyclopropyl,COCOC(=O)C(N)C1CC1,COCOC(=O)C([NH])C1CC1 + [H],102.0
hydroxymethyl,COCOC(=O)C(N)CO,COCOC(=O)C([NH])CO + [H],102.5
hydroxy,COCOC(=O)C(N)O,COCOC(=O)C([NH])O + [H],102.6
methoxy,COCOC(=O)C(N)OC,COCOC(=O)C([NH])OC + [H],103.0
cyano,COCOC(=O)C(N)C#N,COCOC(=O)C([NH])C#N + [H],103.2
dimethylamino,COCOC(=O)C(N)N(C)C,COCOC(=O)C([NH])N(C)C + [H],103.8
acetoxy,COCOC(=O)C(N)OC(C)=O,COCOC(=O)C([NH])OC(C)=O + [H],103.9
trifluoromethyl,COCOC(=O)C(N)C(F)(F)F,COCOC(=O)C([NH])C(F)(F)F + [H],103.9
methylsulfonyl,COCOC(=O)C(N)S(C)(=O)=O,COCOC(=O)C([NH])S(C)(=O)=O + [H],104.0
bromo,COCOC(=O)C(N)Br,COCOC(=O)C([NH])Br + [H],104.8

**Proton affinity**

substituent,molecule,product,proton affinity (kcal/mol)
nitro,O=C(CCc1ccccc1)C[N+](=O)[O-],O=[N+]([O-])CC(=[OH+])CCc1ccccc1,198.1
fluoro,O=C(CF)CCc1ccccc1,[OH+]=C(CF)CCc1ccccc1,198.8
bromo,O=C(CBr)CCc1ccccc1,[OH+]=C(CBr)CCc1ccccc1,201.4
methylsulfonyl,CS(=O)(=O)CC(=O)CCc1ccccc1,CS(=O)(=O)CC(=[OH+])CCc1ccccc1,202.5
hydroxy,O=C(CO)CCc1ccccc1,OCC(=[OH+])CCc1ccccc1,203.8
mercapto,O=C(CS)CCc1ccccc1,[OH+]=C(CS)CCc1ccccc1,205.3
isopropyl,CC(C)CC(=O)CCc1ccccc1,CC(C)CC(=[OH+])CCc1ccccc1,207.0
acetoxy,CC(=O)OCC(=O)CCc1ccccc1,CC(=O)OCC(=[OH+])CCc1ccccc1,207.3
formyl,O=CCC(=O)CCc1ccccc1,O=CCC(=[OH+])CCc1ccccc1,208.3
cyclopropyl,O=C(CCc1ccccc1)CC1CC1,[OH+]=C(CCc1ccccc1)CC1CC1,208.5
phenyl,O=C(CCc1ccccc1)Cc1ccccc1,[OH+]=C(CCc1ccccc1)Cc1ccccc1,208.6
methylthio,CSCC(=O)CCc1ccccc1,CSCC(=[OH+])CCc1ccccc1,208.6
tert-butyl,CC(C)(C)CC(=O)CCc1ccccc1,CC(C)(C)CC(=[OH+])CCc1ccccc1,209.0
methoxy,COCC(=O)CCc1ccccc1,COCC(=[OH+])CCc1ccccc1,209.1
carboxy,O=C(O)CC(=O)CCc1ccccc1,O=C(O)CC(=[OH+])CCc1ccccc1,210.0
benzyl,O=C(CCc1ccccc1)CCc1ccccc1,[OH+]=C(CCc1ccccc1)CCc1ccccc1,210.5
hydroxymethyl,O=C(CCO)CCc1ccccc1,OCCC(=[OH+])CCc1ccccc1,210.7
acetyl,CC(=O)CC(=O)CCc1ccccc1,CC(=O)CC(=[OH+])CCc1ccccc1,214.2
carboxymethyl,O=C(O)CCC(=O)CCc1ccccc1,O=C(O)CCC(=[OH+])CCc1ccccc1,214.8
methoxycarbonyl,COC(=O)CC(=O)CCc1ccccc1,COC(=O)CC(=[OH+])CCc1ccccc1,215.2